**Conformers (calculated, gas phase, atoms numbered as in the SMILES, hydrogens last, machine-learned potential, ±0.4 kJ/mol)**

**C1CCCC(S[C@H]2C[C@H]3CCO[C@H]3O2)CC1**

{"conformer": "1", "shape": "C4-C5-S6-C7 88°; C5-S6-C7-C8 -175°", "energy_above_the_lowest_kj_per_mol": 0.00}
{"conformer": "2", "shape": "C4-C5-S6-C7 -44°; C5-S6-C7-C8 -174°", "energy_above_the_lowest_kj_per_mol": 1.28}
{"conformer": "3", "shape": "C4-C5-S6-C7 -153°; C5-S6-C7-C8 174°", "energy_above_the_lowest_kj_per_mol": 4.12}
{"conformer": "4", "shape": "C4-C5-S6-C7 -179°; C5-S6-C7-C8 -175°", "energy_above_the_lowest_kj_per_mol": 4.66}
{"conformer": "5", "shape": "C4-C5-S6-C7 -59°; C5-S6-C7-C8 -159°", "energy_above_the_lowest_kj_per_mol": 4.87}

**C1CCCC(S[C@H]2C[C@@H]3CCO[C@H]3O2)CC1**

{"conformer": "1", "shape": "C4-C5-S6-C7 -69°; C5-S6-C7-C8 -171°", "energy_above_the_lowest_kj_per_mol": 0.00}
{"conformer": "2", "shape": "C4-C5-S6-C7 -67°; C5-S6-C7-C8 -169°", "energy_above_the_lowest_kj_per_mol": 1.08}
{"conformer": "3", "shape": "C4-C5-S6-C7 82°; C5-S6-C7-C8 -173°", "energy_above_the_lowest_kj_per_mol": 4.96}
{"conformer": "4", "shape": "C4-C5-S6-C7 88°; C5-S6-C7-C8 -179°", "energy_above_the_lowest_kj_per_mol": 5.16}
{"conformer": "5", "shape": "C4-C5-S6-C7 76°; C5-S6-C7-C8 -170°", "energy_above_the_lowest_kj_per_mol": 6.23}

**C1CCCC(S[C@H]2C[C@@H]3CCO[C@@H]3O2)CC1**

{"conformer": "1", "shape": "C4-C5-S6-C7 -158°; C5-S6-C7-C8 177°", "energy_above_the_lowest_kj_per_mol": 0.00}
{"conformer": "2", "shape": "C4-C5-S6-C7 73°; C5-S6-C7-C8 166°", "energy_above_the_lowest_kj_per_mol": 3.72}
{"conformer": "3", "shape": "C4-C5-S6-C7 162°; C5-S6-C7-C8 180°", "energy_above_the_lowest_kj_per_mol": 4.70}
{"conformer": "4", "shape": "C4-C5-S6-C7 -180°; C5-S6-C7-C8 -177°", "energy_above_the_lowest_kj_per_mol": 5.21}
{"conformer": "5", "shape": "C4-C5-S6-C7 -50°; C5-S6-C7-C8 179°", "energy_above_the_lowest_kj_per_mol": 10.61}

**CS(=O)(=O)c1cncc(NO)c1**

{"conformer": "1", "shape": "C1-S2-C5-C6 -92°; C8-C9-N10-O11 157°; C9-N10-O11-H19 122°", "energy_above_the_lowest_kj_per_mol": 0.00}
{"conformer": "2", "shape": "C1-S2-C5-C6 84°; C8-C9-N10-O11 26°; C9-N10-O11-H19 -124°", "energy_above_the_lowest_kj_per_mol": 1.73}
{"conformer": "3", "shape": "C1-S2-C5-C6 -81°; C8-C9-N10-O11 30°; C9-N10-O11-H19 -123°", "energy_above_the_lowest_kj_per_mol": 2.21}